**Tautomers, computed (gas phase, 298.15 K, ±0.4 kcal/mol)**

| tautomer A | tautomer B | ΔH (A to B) (kcal/mol) | ΔG (A to B) (kcal/mol) |
| --- | --- | --- | --- |
| N=c1[nH]c(Cl)ns1 | Nc1nc(Cl)ns1 | -10.3 | -10.3 |
| N=c1nc(Cl)[nH]s1 | Nc1nc(Cl)ns1 | -19.5 | -19.3 |
| NC1CCC(F)=C1O | NC1CCC(F)C1=O | -7.5 | -7.8 |
| NC1=CCC(F)C1O | NC1CCC(F)C1=O | -2.2 | -2.7 |
| NC1=C(O)C(F)CC1 | NC1CCC(F)C1=O | -0.2 | -0.1 |
| N=C1CCC(F)C1O | NC1CCC(F)C1=O | -1.6 | -1.9 |
| [O-][N+](O)=C1CC=C1O | O=C1CCC1[N+](=O)[O-] | -22.0 | -22.3 |
| O=C1CCC1=[N+]([O-])O | O=C1CCC1[N+](=O)[O-] | -6.8 | -7.6 |
| O=[N+]([O-])C1=C(O)CC1 | O=C1CCC1[N+](=O)[O-] | -5.4 | -6.2 |
| O=[N+]([O-])C1CC=C1O | O=C1CCC1[N+](=O)[O-] | -10.1 | -10.7 |
| N#CC1=CN=CC(=S)C1 | N#Cc1cncc(S)c1 | -26.8 | -26.7 |
| COC(O)=CC(O)CO | COC(=O)CC(O)CO | -25.4 | -26.0 |
| C=C1C=CC(C(=N)O)O1 | Cc1ccc(C(N)=O)o1 | -29.2 | -30.4 |
| C=C1C=CC(C(N)=O)O1 | Cc1ccc(C(N)=O)o1 | -16.3 | -17.1 |
| C=c1ccc(=C(N)O)o1 | Cc1ccc(C(N)=O)o1 | -35.4 | -36.3 |
| Cc1ccc(C(=N)O)o1 | Cc1ccc(C(N)=O)o1 | -11.6 | -12.5 |
| C=C(S)C(N)=O | CC(=S)C(N)=O | -2.6 | -2.9 |
| C=C(S)C(=N)O | CC(=S)C(N)=O | -14.4 | -15.0 |
| CC(=S)C(=N)O | CC(=S)C(N)=O | -10.5 | -11.1 |
| C=C1NC=C(C(F)F)O1 | Cc1ncc(C(F)F)o1 | -25.0 | -25.2 |